Enthalpies of isomers (computed, isolated molecules, 298.15 K):

**C6H11NO (±0.8 kJ/mol)**

isomer: enthalpy above the lowest of these (kJ/mol)
C[C@@H]1CC[C@@H](N)C1=O: 0
C[C@@H]1CC[C@H](N)C1=O: 4

**C7H13Cl (±1.5 kJ/mol)**

C=C(C)C[C@@H](Cl)CC: 0
C=CC[C@@H](Cl)CCC: 14
C=C[C@@H](Cl)CCCC: 18
CC[C@@H](Cl)C1CCC1: 26
CCC[C@@H](Cl)C1CC1: 38
ClCCCC1CCC1: 42

**C14H19N3O4 (±1.3 kJ/mol)**

CN[C@@]1(/C=C/c2ccccc2[N+](=O)[O-])OCC[C@H]1NCO: 0
CN[C@@]1(/C=C/c2ccccc2[N+](=O)[O-])OCC[C@@H]1NCO: 2
CN[C@@]1(/C=C\c2ccccc2[N+](=O)[O-])OCC[C@@H]1NCO: 12
CN[C@@]1(/C=C\c2ccccc2[N+](=O)[O-])OCC[C@H]1NCO: 13

**C6H9NOS (±1.7 kJ/mol)**

N#C[C@@H]1CCC[C@@H](S)O1: 0
CS[C@@H]1C[C@H](C#N)CO1: 11

**C8H14N2 (±0.8 kJ/mol)**

C#CCC/C(=N\C)N(C)C: 0
C#CCC/C(=N/C)N(C)C: 13

**C7H10O4 (±2 kJ/mol)**

COC(=O)/C(C)=C\CC(=O)O: 0
C[C@@H](O)/C=C/C(=O)CC(=O)O: 43
CC(=O)CCO/C=C/C(=O)O: 55
COC(=O)[C@@H]1C[C@H]1C(=O)OC: 62
COCC(=O)C(=O)C[C@@H]1CO1: 260

**C10H8ClN (±0.9 kJ/mol)**

N#Cc1ccc(C/C=C\Cl)cc1: 0
N#Cc1ccc(C/C=C/Cl)cc1: 4

**C10H8F2N2O2 (±3 kJ/mol)**

N#Cc1ccc([C@@H](NC(F)F)C(=O)O)cc1: 0
OC(O)(c1cnnc2ccccc12)C(F)F: 124
CNc1ccc(F)cc1Oc1conc1F: 311